Computed electron affinities of radicals (gas phase, 298.15 K, from a machine-learned potential, ±0.02 eV)

radical	anion	electron affinity (eV)
[NH]Cc1ccc2ccc(F)nc2c1	[NH-]Cc1ccc2ccc(F)nc2c1	1.386
CC[CH]C(=O)OCOC	CC[CH-]C(=O)OCOC	1.842